Reaction thermochemistry (calculated, gas phase, 298.15 K, from a machine-learned potential, ±4 kJ/mol)

| reaction | reaction enthalpy (kJ/mol) | Gibbs energy of reaction (kJ/mol) | log10 K |
| --- | --- | --- | --- |
| COCN(C)COc1cccs1 + ClCl ⇌ COCN(CCl)COc1cccs1 + Cl | -130 | -125 | 21.9 |
| COCN(C)COc1cccs1 + ClCl ⇌ COCN(C)COc1cc(Cl)cs1 + Cl | -115 | -113 | 19.7 |
| COCN(C)COc1cccs1 + ClCl ⇌ COCN(C)COc1ccc(Cl)s1 + Cl | -106 | -104 | 18.1 |
| COCN(C)COc1cccs1 + O[N+](=O)[O-] ⇌ COCN(C)COc1ccc([N+](=O)[O-])s1 + O | -115 | -108 | 18.8 |
| COCN(C)COc1cccs1 + ClCl ⇌ COC(Cl)N(C)COc1cccs1 + Cl | -140 | -136 | 23.8 |
| COCN(C)COc1cccs1 + O[N+](=O)[O-] ⇌ COCN(C)COc1sccc1[N+](=O)[O-] + O | -115 | -108 | 19.0 |
| COCN(C)c1cccnc1 + O[N+](=O)[O-] ⇌ COCN(C)c1cccnc1[N+](=O)[O-] + O | -106 | -100 | 17.6 |
| COCN(C)c1cccnc1 + ClCl ⇌ COC(Cl)N(C)c1cccnc1 + Cl | -144 | -140 | 24.5 |
| COCN(C)c1cccnc1 + ClCl ⇌ COCN(C)c1cccnc1Cl + Cl | -121 | -118 | 20.7 |
| COCN(C)c1cccnc1 + O[N+](=O)[O-] ⇌ COCN(C)c1cncc([N+](=O)[O-])c1 + O | -123 | -117 | 20.5 |
| COCN(C)c1cccnc1 + ClCl ⇌ CN(COCCl)c1cccnc1 + Cl | -138 | -134 | 23.4 |
| COCN(C)c1cccnc1 + ClCl ⇌ COCN(C)c1ccc(Cl)nc1 + Cl | -129 | -127 | 22.2 |
| COCN(CC#CSC(F)(F)F)C1SCC1(OC)S(N)(=O)=O + C ⇌ CC#CSC(F)(F)F + COCN(C)C1SCC1(OC)S(N)(=O)=O | 23 | 4 | -0.7 |
| COCN(CC#CSC(F)(F)F)C1SCC1(OC)S(N)(=O)=O + OO ⇌ COCN(CC#CSC(F)(F)F)C1S(=O)CC1(OC)S(N)(=O)=O + O | -193 | -189 | 33.2 |
| COCN(CC#CSC(F)(F)F)C1SCC1(OC)S(N)(=O)=O + OO ⇌ COCN(CC#CS(=O)C(F)(F)F)C1SCC1(OC)S(N)(=O)=O + O | -170 | -164 | 28.7 |
| COCN(CC#CSC(F)(F)F)C1SCC1(OC)S(N)(=O)=O + C ⇌ C#CSC(F)(F)F + CCN(COC)C1SCC1(OC)S(N)(=O)=O | 47 | 35 | -6.1 |
| COCN(CC#CSC(F)(F)F)C1SCC1(OC)S(N)(=O)=O + [H][H] ⇌ COCN(CC=CSC(F)(F)F)C1SCC1(OC)S(N)(=O)=O | -168 | -127 | 22.3 |
| COCN(CC#CSC(F)(F)F)C1SCC1(OC)S(N)(=O)=O + ClCl ⇌ COCN(CC#CSC(F)(F)F)C1SC(Cl)C1(OC)S(N)(=O)=O + Cl | -84 | -82 | 14.4 |
| COCN(CC#CSC(F)(F)F)C1SCC1(OC)S(N)(=O)=O + ClCl ⇌ COC1(S(N)(=O)=O)CSC1N(CC#CSC(F)(F)F)COCCl + Cl | -119 | -113 | 19.9 |
| COCN(CC1CCCC1P(C)C)c1nscc1NC(C)=O + ClCl ⇌ COCN(CC1CCCC1P(C)C)c1nscc1NC(=O)CCl + Cl | -108 | -101 | 17.7 |
| COCN(CC1CCCC1P(C)C)c1nscc1NC(C)=O + O ⇌ CC(=O)O + COCN(CC1CCCC1P(C)C)c1nscc1N | 21 | 12 | -2.1 |
| COCN(CC1CCCC1P(C)C)c1nscc1NC(C)=O + ClCl ⇌ COCN(CC1CCCC1P(C)C)c1nsc(Cl)c1NC(C)=O + Cl | -88 | -86 | 15.1 |
| COCN(CC1CCCC1P(C)C)c1nscc1NC(C)=O + ClCl ⇌ COCN(CC1CC(Cl)CC1P(C)C)c1nscc1NC(C)=O + Cl | -139 | -133 | 23.3 |
| COCN(CC1CCCC1P(C)C)c1nscc1NC(C)=O + O[N+](=O)[O-] ⇌ COCN(CC1CCCC1P(C)C)c1nsc([N+](=O)[O-])c1NC(C)=O + O | -73 | -66 | 11.6 |
| COCN(CC1CCCC1P(C)C)c1nscc1NC(C)=O + C ⇌ CC + COCN(CC1CCCC1P(C)C)c1nscc1NC=O | 41 | 41 | -7.3 |
| COCN(c1ccccc1)C1CC(OC)C(Cl)S1 + O ⇌ COCN(c1ccccc1)C1CC(OC)C(O)S1 + Cl | 26 | 25 | -4.5 |
| COCN(c1ccccc1)C1CC(OC)C(Cl)S1 + ClCl ⇌ COCN(c1ccccc1)C1CC(OC)C(Cl)(Cl)S1 + Cl | -88 | -86 | 15.0 |
| COCN(c1ccccc1)C1CC(OC)C(Cl)S1 + ClCl ⇌ COCN(c1ccccc1)C1CC(OCCl)C(Cl)S1 + Cl | -122 | -120 | 21.0 |
| COCN(c1ccccc1)C1CC(OC)C(Cl)S1 + ClCl ⇌ COCN(c1cccc(Cl)c1)C1CC(OC)C(Cl)S1 + Cl | -110 | -110 | 19.3 |
| COCN(c1ccccc1)C1CC(OC)C(Cl)S1 + O[N+](=O)[O-] ⇌ COCN(c1cccc([N+](=O)[O-])c1)C1CC(OC)C(Cl)S1 + O | -116 | -110 | 19.2 |
| COCN(c1ccccc1)C1CC(OC)C(Cl)S1 + O[N+](=O)[O-] ⇌ COCN(c1ccccc1[N+](=O)[O-])C1CC(OC)C(Cl)S1 + O | -105 | -101 | 17.7 |
| COCN(c1ccccc1)C1CC(OC)C(Cl)S1 + ClCl ⇌ COCN(c1ccc(Cl)cc1)C1CC(OC)C(Cl)S1 + Cl | -123 | -123 | 21.6 |
| COCN(c1ccccc1)C1CC(OC)C(Cl)S1 + OO ⇌ COCN(c1ccccc1)C1CC(OC)C(Cl)S1=O + O | -195 | -191 | 33.5 |
| COCN(c1ncc([Si](C)(C)C)nn1)c1nnn[nH]1 + O[N+](=O)[O-] ⇌ COCN(c1nnc([Si](C)(C)C)c([N+](=O)[O-])n1)c1nnn[nH]1 + O | -104 | -97 | 16.9 |
| COCN(c1ncc([Si](C)(C)C)nn1)c1nnn[nH]1 + ClCl ⇌ COCN(c1ncc([Si](C)(C)CCl)nn1)c1nnn[nH]1 + Cl | -107 | -103 | 18.1 |
| COCN(c1ncc([Si](C)(C)C)nn1)c1nnn[nH]1 + ClCl ⇌ COCN(c1nnc([Si](C)(C)C)c(Cl)n1)c1nnn[nH]1 + Cl | -131 | -127 | 22.2 |
| COCN(c1ncc([Si](C)(C)C)nn1)c1nnn[nH]1 + ClCl ⇌ C[Si](C)(C)c1cnc(N(COCCl)c2nnn[nH]2)nn1 + Cl | -134 | -128 | 22.4 |